Reaction enthalpies from bond strengths (calculated, gas phase, 298.15 K, bond dissociation enthalpies in kcal/mol, ±0.5 kcal/mol):

CC(=O)OC(=O)CS + CCl → CS + CC(=O)OC(=O)CCl; broken S-C in CC(=O)OC(=O)CS 69.0, C-Cl in CCl 83.6; formed S-C in CS 74.4, C-Cl in CC(=O)OC(=O)CCl 76.2; ΔH 152.6 - 150.6 = 2.0 kcal/mol

CC(=O)OC(=O)CS(C)=O + [H][H] → CC=O + CS(=O)CC(=O)O; broken C-O in CC(=O)OC(=O)CS(C)=O 93.7, H-H in [H][H] 104.1; formed C-H in CC=O 89.1, O-H in CS(=O)CC(=O)O 113.6; ΔH 197.8 - 202.7 = -4.9 kcal/mol